Calculated geometry of COC(=O)[C@@H]1CCC[C@H]2SCS[C@@H]21, C9H14O2S2 (isolated molecules, Å, at the energy minimum)

Rotational constants (GHz): 0.906, 0.540, 0.399

27
C9H14O2S2
C 0.0741 0.3891 3.7576
O 0.0908 -0.5395 2.6676
C 0.3917 0.0039 1.4799
O 0.6874 1.1659 1.3408
C 0.3250 -1.0273 0.3769
C 1.6559 -1.1463 -0.3877
C 1.9512 0.0418 -1.3008
C 0.7952 0.3226 -2.2617
C -0.4758 0.5356 -1.4558
S -1.9376 0.8178 -2.4771
C -3.0465 0.7341 -1.0579
S -2.4129 -0.4887 0.1436
C -0.7830 -0.7071 -0.6325
H 1.0416 0.8732 3.8589
H -0.1574 -0.2008 4.6366
H -0.6886 1.1450 3.5890
H 0.1010 -1.9820 0.8512
H 2.4715 -1.2901 0.3224
H 1.5970 -2.0559 -0.9910
H 2.8605 -0.1614 -1.8678
H 2.1343 0.9290 -0.6949
H 1.0108 1.2020 -2.8686
H 0.6533 -0.5212 -2.9434
H -0.3482 1.3894 -0.7895
H -3.1172 1.7028 -0.5705
H -4.0273 0.4218 -1.4056
H -0.8465 -1.5537 -1.3196